Reaction enthalpies from bond strengths (calculated, isolated molecules, 298.15 K, bond dissociation enthalpies in kJ/mol, machine-learned potential, ±2 kJ/mol)

O=Cc1nc2ccc(Cl)cc2[nH]1 + Br (hydrogen bromide) → Clc1ccc2nc(Br)[nH]c2c1 + C=O (formaldehyde): ΔH 81.3 kJ/mol
  broken: C-C in O=Cc1nc2ccc(Cl)cc2[nH]1 434.2, Br-H in Br (hydrogen bromide) 364.7
  formed: C-Br in Clc1ccc2nc(Br)[nH]c2c1 349.1, C-H in C=O (formaldehyde) 368.5

O=C(O)C1CCCO1 + OO (hydrogen peroxide) → O (water) + O=C(O)C1CC(O)CO1: ΔH -270.5 kJ/mol
  broken: H-C in O=C(O)C1CCCO1 415.6, O-O in OO (hydrogen peroxide) 209.5
  formed: H-O in O (water) 496.4, C-O in O=C(O)C1CC(O)CO1 399.2